## Isomers (calculated, gas phase, 298.15 K)

### C9H10O (±0.2 kcal/mol)

isomer: enthalpy above the lowest of these (kcal/mol)
CC#C/C=C/C=C/C=C/O: 0.0
CC#C/C=C/C=C/C=C\O: 0.3
CC#C/C=C/C=C\C=C\O: 1.2
CC#C/C=C/C=C\C=C/O: 1.5

### C16H27N (±0.3 kcal/mol)

C(=C\[C@@]12CCC[C@@H]1CCCCN2)/C1CCCC1: 0.0
C(=C\[C@@]12CCC[C@H]1CCCCN2)/C1CCCC1: 2.6
C(=C/[C@@]12CCC[C@H]1CCCCN2)/C1CCCC1: 5.1

### C6H9ClS (±0.18 kcal/mol)

S[C@@H]1C[C@@H]1/C=C/CCl: 0.0
S[C@@H]1C[C@H]1/C=C/CCl: 0.5
S[C@@H]1C[C@H]1/C=C\CCl: 1.5
S[C@@H]1C[C@@H]1/C=C\CCl: 1.6

### C4H4BrNO2 (±0.18 kcal/mol)

O=CCC(=O)/N=C\Br: 0.0
O=CCC(=O)/N=C/Br: 0.7

### C13H14N4O5S (±0.3 kcal/mol)

C#C[C@@]1(C(=O)Nc2cc3c(cn2)OCC3)C[C@H](S(N)(=O)=O)NO1: 0.0
C#C[C@@]1(C(=O)Nc2cc3c(cn2)OCC3)C[C@@H](S(N)(=O)=O)NO1: 1.6

### C11H22N2S (±0.6 kcal/mol)

CC[C@@]12CCC[C@@H](N)C[C@H]1SCNC2: 0.0
CS[C@@H]1CC[C@H]2NCCCC[C@H]2CN1: 9.8
C=C(N)[C@@H]1CCCCS[C@H](CCC)N1: 12.7
C1CC[C@@H](SC[C@@H]2CCNC2)CNC1: 13.4

### C5H10N2O3 (±0.5 kcal/mol)

COC(=O)[C@@H](N)CC(N)=O: 0.0
CC(=O)NCOC(=O)CN: 3.2
NCOC(=O)N1CCOC1: 19.8
COC/C(=N/O)NC(C)=O: 54.7
O=[N+]([O-])[C@@H]1CCC[C@H](O)N1: 72.8

### C13H26BNO4S (±0.3 kcal/mol)

NS(=O)(=O)[C@@H]1CCC[C@H]1B(O)OCCCC1CCCC1: 0.0
NS(=O)(=O)[C@@H]1CCC[C@@H]1B(O)OCCCC1CCCC1: 0.5